Conformers, computed (isolated molecules, atoms numbered as in the SMILES, hydrogens last, ±0.1 kcal/mol)

ON[C@]1(OCC#Cc2ccnnc2)CCCC[C@@H](F)O1:

| conformer | shape | relative energy (kcal/mol) |
| --- | --- | --- |
| 1 | H21-O1-N2-C3 -113°; O1-N2-C3-O4 -50°; N2-C3-O4-C5 94°; C3-O4-C5-C6 87° | 0.00 |
| 2 | H21-O1-N2-C3 -112°; O1-N2-C3-O4 -53°; N2-C3-O4-C5 76°; C3-O4-C5-C6 -116° | 1.29 |
| 3 | H21-O1-N2-C3 111°; O1-N2-C3-O4 178°; N2-C3-O4-C5 71°; C3-O4-C5-C6 97° | 3.44 |
| 4 | H21-O1-N2-C3 113°; O1-N2-C3-O4 178°; N2-C3-O4-C5 69°; C3-O4-C5-C6 -167° | 4.11 |
| 5 | H21-O1-N2-C3 52°; O1-N2-C3-O4 -174°; N2-C3-O4-C5 70°; C3-O4-C5-C6 93°; hydrogen bond O1-H···O20 2.14 Å | 4.42 |

C#CCCc1cccc(S)c1:

| conformer | shape | relative energy (kcal/mol) |
| --- | --- | --- |
| 1 | C2-C3-C4-C5 180°; C3-C4-C5-C6 88°; C8-C9-S10-H20 0° | 0.00 |
| 2 | C2-C3-C4-C5 -180°; C3-C4-C5-C6 -86°; C8-C9-S10-H20 179° | 0.02 |
| 3 | C2-C3-C4-C5 -65°; C3-C4-C5-C6 -84°; C8-C9-S10-H20 178° | 0.07 |
| 4 | C2-C3-C4-C5 -65°; C3-C4-C5-C6 -86°; C8-C9-S10-H20 -3° | 0.12 |

CS[C@H]1CCC(=O)[C@H](S)C1:

| conformer | shape | relative energy (kcal/mol) |
| --- | --- | --- |
| 1 | C1-S2-C3-C4 173°; C6-C8-S9-H20 -5° | 0.00 |
| 2 | C1-S2-C3-C4 68°; C6-C8-S9-H20 -3° | 0.10 |
| 3 | C1-S2-C3-C4 168°; C6-C8-S9-H20 63° | 0.14 |
| 4 | C1-S2-C3-C4 70°; C6-C8-S9-H20 61° | 0.26 |
| 5 | C1-S2-C3-C4 -62°; C6-C8-S9-H20 59° | 0.86 |

CC(C)C/N=C/CC(=O)O:

| conformer | shape | relative energy (kcal/mol) |
| --- | --- | --- |
| 1 | C1-C2-C4-N5 -63°; C2-C4-N5-C6 120°; N5-C6-C7-C8 4°; C6-C7-C8-O9 176°; C7-C8-O10-H23 1°; hydrogen bond O10-H···N5 1.73 Å | 0.00 |
| 2 | C1-C2-C4-N5 -64°; C2-C4-N5-C6 120°; N5-C6-C7-C8 0°; C6-C7-C8-O9 180°; C7-C8-O10-H23 0°; hydrogen bond O10-H···N5 1.72 Å | 0.37 |
| 3 | C1-C2-C4-N5 64°; C2-C4-N5-C6 -117°; N5-C6-C7-C8 -122°; C6-C7-C8-O9 0°; C7-C8-O10-H23 -180° | 1.47 |